Vibrations, computed (gas phase, harmonic):

CN(c1cc2nnncc2cn1)[C@H]1C[C@H](/C=N\O)CCCCO1, C15H20N6O2:

Frequencies (harmonic, cm-1): 8, 25, 34, 57, 70, 82, 123, 145, 157, 170, 183, 186, 214, 231, 237, 270, 280, 306, 328, 343, 359, 383, 393, 411, 443, 459, 469, 504, 537, 552, 563, 566, 587, 615, 668, 691, 737, 766, 786, 804, 807, 820, 831, 858, 877, 882, 899, 906, 916, 934, 958, 968, 975, 979, 990, 1008, 1040, 1090, 1092, 1120, 1133, 1140, 1149, 1160, 1169, 1175, 1200, 1225, 1250, 1264, 1268, 1291, 1300, 1303, 1307, 1322, 1327, 1338, 1361, 1366, 1373, 1380, 1386, 1398, 1406, 1414, 1418, 1424, 1433, 1456, 1480, 1485, 1486, 1495, 1502, 1504, 1513, 1519, 1531, 1595, 1619, 1657, 1704, 3010, 3011, 3022, 3026, 3033, 3035, 3058, 3069, 3074, 3085, 3088, 3099, 3102, 3151, 3157, 3161, 3162, 3165, 3238, 3847
Zero-point energy: 930 kJ/mol
Entropy at 298.15 K (vibrations below 60 cm^-1 counted as 60): 616.0 J/(mol K)
Rotational constants (GHz): 0.525, 0.121, 0.113

COc1ccc([C@H]2C[N@]2Oc2ccccc2)cc1, C15H15NO2:

Frequencies (harmonic, cm-1): 22, 30, 41, 60, 88, 117, 158, 210, 218, 264, 272, 295, 366, 370, 418, 422, 424, 480, 492, 514, 540, 558, 613, 621, 643, 702, 721, 739, 762, 801, 823, 829, 833, 837, 862, 893, 904, 951, 966, 974, 979, 996, 1015, 1020, 1031, 1045, 1082, 1093, 1103, 1122, 1131, 1162, 1170, 1183, 1188, 1197, 1213, 1215, 1248, 1260, 1290, 1333, 1337, 1343, 1354, 1405, 1458, 1480, 1489, 1492, 1507, 1518, 1526, 1561, 1629, 1640, 1648, 1667, 3022, 3091, 3138, 3159, 3174, 3178, 3183, 3183, 3190, 3203, 3206, 3211, 3220, 3228, 3242
Zero-point energy: 703 kJ/mol
Entropy at 298.15 K (vibrations below 60 cm^-1 counted as 60): 524.6 J/(mol K)
Rotational constants (GHz): 0.864, 0.197, 0.175

N#C[C@H]1CC[C@H]2CCC[C@H](CS[C@H]3CCCCN3)[C@@H]2CC1, C18H30N2S:

Frequencies (harmonic, cm-1): 23, 28, 44, 60, 74, 106, 115, 135, 155, 165, 209, 217, 242, 244, 251, 270, 282, 310, 338, 345, 364, 373, 390, 435, 451, 456, 467, 502, 504, 540, 544, 556, 572, 617, 735, 765, 782, 795, 807, 810, 834, 849, 858, 865, 881, 905, 907, 926, 930, 935, 943, 957, 978, 1012, 1036, 1046, 1053, 1061, 1073, 1079, 1084, 1091, 1102, 1115, 1128, 1136, 1141, 1151, 1158, 1165, 1172, 1202, 1216, 1222, 1236, 1253, 1266, 1272, 1272, 1289, 1294, 1299, 1310, 1320, 1320, 1331, 1334, 1338, 1347, 1354, 1363, 1365, 1371, 1373, 1378, 1382, 1387, 1388, 1394, 1407, 1409, 1414, 1425, 1471, 1481, 1484, 1485, 1489, 1490, 1492, 1498, 1500, 1502, 1503, 1512, 1513, 2286, 2938, 2941, 2992, 3009, 3014, 3019, 3022, 3023, 3027, 3028, 3029, 3034, 3038, 3040, 3042, 3042, 3053, 3062, 3064, 3067, 3081, 3082, 3086, 3089, 3090, 3091, 3096, 3100, 3117, 3521
Zero-point energy: 1213 kJ/mol
Entropy at 298.15 K (vibrations below 60 cm^-1 counted as 60): 611.4 J/(mol K)
Rotational constants (GHz): 0.403, 0.153, 0.122

N#C[C@H]1CC[C@H]2CCC[C@H](CS[C@@H]3CCCCN3)[C@@H]2CC1, C18H30N2S:

Frequencies (harmonic, cm-1): 4, 30, 47, 56, 73, 102, 131, 139, 153, 171, 208, 217, 241, 243, 262, 282, 298, 324, 341, 354, 362, 374, 378, 403, 450, 452, 487, 498, 516, 536, 538, 553, 580, 621, 744, 773, 781, 797, 804, 816, 828, 848, 861, 868, 885, 896, 906, 913, 931, 935, 947, 962, 981, 1004, 1029, 1038, 1054, 1054, 1073, 1076, 1084, 1087, 1100, 1118, 1123, 1135, 1140, 1145, 1149, 1166, 1173, 1207, 1214, 1226, 1236, 1261, 1263, 1266, 1278, 1286, 1296, 1302, 1316, 1320, 1322, 1333, 1337, 1338, 1348, 1363, 1366, 1372, 1373, 1375, 1382, 1387, 1388, 1388, 1401, 1408, 1410, 1416, 1421, 1469, 1472, 1483, 1486, 1488, 1490, 1492, 1495, 1498, 1501, 1503, 1507, 1511, 2286, 2924, 2938, 2982, 2998, 3009, 3016, 3020, 3023, 3026, 3026, 3028, 3034, 3037, 3044, 3045, 3054, 3060, 3061, 3064, 3069, 3075, 3080, 3081, 3083, 3087, 3091, 3091, 3099, 3107, 3519
Zero-point energy: 1212 kJ/mol
Entropy at 298.15 K (vibrations below 60 cm^-1 counted as 60): 608.7 J/(mol K)
Rotational constants (GHz): 0.401, 0.164, 0.129

COC(=O)/C=C/C(N)=O, C5H7NO3:

Frequencies (harmonic, cm-1): 44, 94, 106, 130, 153, 156, 230, 251, 301, 370, 522, 556, 608, 670, 740, 784, 899, 907, 960, 1004, 1047, 1094, 1186, 1195, 1225, 1280, 1338, 1392, 1479, 1497, 1507, 1630, 1711, 1764, 1781, 3068, 3150, 3179, 3184, 3215, 3614, 3756
Zero-point energy: 322 kJ/mol
Entropy at 298.15 K (vibrations below 60 cm^-1 counted as 60): 413.4 J/(mol K)
Rotational constants (GHz): 5.384, 0.674, 0.601